**Computed conformers (gas phase, atoms numbered as in the SMILES, hydrogens last, ±0.4 kJ/mol)**

CC(=O)c1cccc([C@@H](C)[C@@H]2CC[C@@H]3NCC[C@@H]23)c1

conformer: shape, ΔE (kJ/mol)
- 1: C1-C2-C4-C5 -3°; C7-C8-C9-C10 119°; C8-C9-C11-C12 171°, 0.0
- 2: C1-C2-C4-C5 178°; C7-C8-C9-C10 119°; C8-C9-C11-C12 170°, 0.8
- 3: C1-C2-C4-C5 -179°; C7-C8-C9-C10 -58°; C8-C9-C11-C12 171°, 1.1
- 4: C1-C2-C4-C5 0°; C7-C8-C9-C10 122°; C8-C9-C11-C12 172°, 2.4
- 5: C1-C2-C4-C5 3°; C7-C8-C9-C10 -60°; C8-C9-C11-C12 172°, 2.5

CC(=O)c1cccc([C@@H](C)[C@@H]2CC[C@H]3NCC[C@@H]23)c1

- 1: C1-C2-C4-C5 -178°; C7-C8-C9-C10 127°; C8-C9-C11-C12 178°, 0.0
- 2: C1-C2-C4-C5 180°; C7-C8-C9-C10 -52°; C8-C9-C11-C12 179°, 0.1
- 3: C1-C2-C4-C5 -2°; C7-C8-C9-C10 126°; C8-C9-C11-C12 179°, 1.8
- 4: C1-C2-C4-C5 0°; C7-C8-C9-C10 -54°; C8-C9-C11-C12 179°, 2.5
- 5: C1-C2-C4-C5 0°; C7-C8-C9-C10 -40°; C8-C9-C11-C12 57°, 6.8

CC(=O)c1cccc([C@@H](C)[C@@H]2CC[C@H]3NCC[C@H]23)c1

- 1: C1-C2-C4-C5 2°; C7-C8-C9-C10 -76°; C8-C9-C11-C12 177°, 0.0
- 2: C1-C2-C4-C5 0°; C7-C8-C9-C10 101°; C8-C9-C11-C12 177°, 0.2
- 3: C1-C2-C4-C5 179°; C7-C8-C9-C10 99°; C8-C9-C11-C12 176°, 0.7
- 4: C1-C2-C4-C5 -179°; C7-C8-C9-C10 -76°; C8-C9-C11-C12 177°, 1.2

CC(=O)c1cccc([C@@H](C)[C@H]2CC[C@@H]3NCC[C@@H]23)c1

- 1: C1-C2-C4-C5 1°; C7-C8-C9-C10 -71°; C8-C9-C11-C12 46°, 0.0
- 2: C1-C2-C4-C5 0°; C7-C8-C9-C10 108°; C8-C9-C11-C12 46°, 0.0
- 3: C1-C2-C4-C5 178°; C7-C8-C9-C10 108°; C8-C9-C11-C12 46°, 0.6
- 4: C1-C2-C4-C5 -179°; C7-C8-C9-C10 -69°; C8-C9-C11-C12 46°, 1.0
- 5: C1-C2-C4-C5 180°; C7-C8-C9-C10 -66°; C8-C9-C11-C12 45°, 1.0